**Calculated conformers of C=C(C)[C@@H]1C(=O)OC[C@@H]1c1ccc(C)cc1 (gas phase, atoms numbered as in the SMILES, hydrogens last, machine-learned potential, ±0.4 kJ/mol)**

conformer: shape | ΔE (kJ/mol)
- 1: C1-C2-C4-C5 -141°; C8-C9-C10-C11 153° | 0.00
- 2: C1-C2-C4-C5 24°; C8-C9-C10-C11 -41° | 1.04
- 3: C1-C2-C4-C5 101°; C8-C9-C10-C11 -163° | 9.25
- 4: C1-C2-C4-C5 128°; C8-C9-C10-C11 100° | 9.28